Conformers, calculated (gas phase, atoms numbered as in the SMILES, hydrogens last, ±0.4 kJ/mol)

c1cnc2c(c1)NCOCCC2:

conformer	shape	energy above the lowest (kJ/mol)
1	differs in other angles	0.0
2	differs in other angles	1.2
3	differs in other angles	10.5
4	differs in other angles	14.3

C#CNc1ccc2nc(S(=O)(=O)[C@H]3CCCO[C@@H]3C)ncc2n1:

conformer	shape	energy above the lowest (kJ/mol)
1	C2-N3-C4-C5 1°; N8-C9-S10-O11 21°; C9-S10-C13-C14 159°; S10 on C13 equatorial; C19 on C18 equatorial	0.0
2	C2-N3-C4-C5 1°; N8-C9-S10-O11 -73°; C9-S10-C13-C14 57°; S10 on C13 equatorial; C19 on C18 equatorial	6.8
3	C2-N3-C4-C5 -1°; N8-C9-S10-O11 128°; C9-S10-C13-C14 -85°; S10 on C13 equatorial; C19 on C18 equatorial	7.4
4	C2-N3-C4-C5 0°; N8-C9-S10-O11 -53°; C9-S10-C13-C14 -86°; S10 on C13 equatorial; C19 on C18 equatorial	10.6

CS[C@H]1CC[C@@H]1CC#N:

conformer	shape	energy above the lowest (kJ/mol)
1	C1-S2-C3-C4 79°; C5-C6-C7-C8 -51°	0.0
2	C1-S2-C3-C4 -51°; C5-C6-C7-C8 -49°	0.7
3	C1-S2-C3-C4 171°; C5-C6-C7-C8 -57°	1.6
4	C1-S2-C3-C4 74°; C5-C6-C7-C8 68°	3.5

O=C([SiH3])CF:

conformer	shape	energy above the lowest (kJ/mol)
1	O1-C2-C4-F5 180°	0.0
2	O1-C2-C4-F5 0°	10.2